Enthalpies of homolysis (calculated, isolated molecules, 298.15 K, some bonds left out, ±0.5 kcal/mol):

**COc1ccc(C(F)(F)F)nc1**

| bond | radicals formed | enthalpy of homolysis (kcal/mol) |
| --- | --- | --- |
| C-O | [CH3] + [O]c1ccc(C(F)(F)F)nc1 | 68.4 |
| C-O | C[O] + FC(F)(F)c1cc[c]cn1 | 102.9 |
| C-C | COc1cc[c]nc1 + F[C](F)F | 105.8 |
| C-F | COc1ccc([C](F)F)nc1 + [F] | 120.0 |
| C-H | [CH2]Oc1ccc(C(F)(F)F)nc1 + [H] | 98.5 |
| C-H | COc1[c]cc(C(F)(F)F)nc1 + [H] | 112.8 |
| C-H | COc1c[c]c(C(F)(F)F)nc1 + [H] | 113.9 |
| C-H | COc1[c]nc(C(F)(F)F)cc1 + [H] | 106.6 |

**C#CCC(=O)C(=O)Cc1ccc(OC)cc1**

| bond | radicals formed | enthalpy of homolysis (kcal/mol) |
| --- | --- | --- |
| C-C | [C]#C + [CH2]C(=O)C(=O)Cc1ccc(OC)cc1 | 116.4 |
| C-C | C#C[CH2] + COc1ccc(CC(=O)[C]=O)cc1 | 70.9 |
| C-C | C#CC[C]=O + COc1ccc(C[C]=O)cc1 | 75.4 |
| C-C | C#CCC(=O)[C]=O + [CH2]c1ccc(OC)cc1 | 71.7 |
| C-C | C#CCC(=O)C([CH2])=O + COc1cc[c]cc1 | 97.4 |
| C-O | C#CCC(=O)C(=O)Cc1cc[c]cc1 + C[O] | 102.3 |
| C-O | C#CCC(=O)C(=O)Cc1ccc([O])cc1 + [CH3] | 64.9 |
| C-H | C#C[CH]C(=O)C(=O)Cc1ccc(OC)cc1 + [H] | 84.0 |
| C-H | C#CCC(=O)C(=O)[CH]c1ccc(OC)cc1 + [H] | 81.1 |
| C-H | C#CCC(=O)C(=O)Cc1[c]cc(OC)cc1 + [H] | 113.1 |
| C-H | C#CCC(=O)C(=O)Cc1c[c]c(OC)cc1 + [H] | 112.9 |
| C-H | C#CCC(=O)C(=O)Cc1ccc(O[CH2])cc1 + [H] | 97.8 |

**C#CC=CCOC(C=C)S(C)(=O)=O**

| bond | radicals formed | enthalpy of homolysis (kcal/mol) |
| --- | --- | --- |
| C-C | [C]#C + [CH]=CCOC(C=C)S(C)(=O)=O | 138.9 |
| C-C | [CH]=CC#C + [CH2]OC(C=C)S(C)(=O)=O | 102.4 |
| C-O | C#CC=CC[O] + C=C[CH]S(C)(=O)=O | 74.1 |
| C-C | C#CC=CCO[CH]S(C)(=O)=O + [CH]=C | 99.9 |
| C-S | C#CC=CCO[CH]C=C + C[S](=O)=O | 54.6 |
| C-H | [C]#CC=CCOC(C=C)S(C)(=O)=O + [H] | 131.3 |
| C-H | C#C[C]=CCOC(C=C)S(C)(=O)=O + [H] | 102.2 |
| C-H | C#CC=[C]COC(C=C)S(C)(=O)=O + [H] | 111.3 |
| C-H | C#CC=C[CH]OC(C=C)S(C)(=O)=O + [H] | 78.8 |
| C-H | C#CC=CCO[C](C=C)S(C)(=O)=O + [H] | 85.1 |
| C-H | C#CC=CCOC([C]=C)S(C)(=O)=O + [H] | 111.4 |
| C-H | [CH]=CC(OCC=CC#C)S(C)(=O)=O + [H] | 112.6 |
| C-H | C#CC=CCOC(C=C)S([CH2])(=O)=O + [H] | 104.7 |

**CC(=O)C(N)C(=O)OCC(N)=O**

| bond | radicals formed | enthalpy of homolysis (kcal/mol) |
| --- | --- | --- |
| C-C | [CH3] + NC(=O)COC(=O)C(N)[C]=O | 88.5 |
| C-C | C[C]=O + N[CH]C(=O)OCC(N)=O | 65.1 |
| C-N | CC(=O)[CH]C(=O)OCC(N)=O + [NH2] | 81.6 |
| C-O | CC(=O)C(N)[C]=O + NC(=O)C[O] | 101.2 |
| C-C | [CH2]OC(=O)C(N)C(C)=O + N[C]=O | 89.1 |
| C-N | CC(=O)C(N)C(=O)OC[C]=O + [NH2] | 102.6 |
| C-H | [CH2]C(=O)C(N)C(=O)OCC(N)=O + [H] | 95.7 |
| C-H | CC(=O)[C](N)C(=O)OCC(N)=O + [H] | 73.6 |
| N-H | CC(=O)C([NH])C(=O)OCC(N)=O + [H] | 101.3 |
| C-H | CC(=O)C(N)C(=O)O[CH]C(N)=O + [H] | 97.3 |
| N-H | CC(=O)C(N)C(=O)OCC([NH])=O + [H] | 115.2 |

**CC(=O)OCNC(=O)OCO**

| bond | radicals formed | enthalpy of homolysis (kcal/mol) |
| --- | --- | --- |
| C-C | [CH3] + O=[C]OCNC(=O)OCO | 95.4 |
| C-O | C[C]=O + [O]CNC(=O)OCO | 101.1 |
| C-O | CC([O])=O + [CH2]NC(=O)OCO | 86.9 |
| C-N | [CH2]OC(C)=O + [NH]C(=O)OCO | 101.0 |
| C-N | CC(=O)OC[NH] + O=[C]OCO | 105.9 |
| C-O | CC(=O)OCN[C]=O + [O]CO | 100.2 |
| C-O | CC(=O)OCNC([O])=O + [CH2]O | 94.5 |
| C-O | [CH2]OC(=O)NCOC(C)=O + [OH] | 101.5 |
| C-H | [CH2]C(=O)OCNC(=O)OCO + [H] | 98.7 |
| C-H | CC(=O)O[CH]NC(=O)OCO + [H] | 99.1 |
| N-H | CC(=O)OC[N]C(=O)OCO + [H] | 112.9 |
| C-H | CC(=O)OCNC(=O)O[CH]O + [H] | 98.3 |
| O-H | CC(=O)OCNC(=O)OC[O] + [H] | 107.7 |

**C=CC(CC(C=C)[N+](=O)[O-])c1ccc(F)cc1**

| bond | radicals formed | enthalpy of homolysis (kcal/mol) |
| --- | --- | --- |
| C-C | [CH]=C + C=CC(C[CH]c1ccc(F)cc1)[N+](=O)[O-] | 89.0 |
| C-C | C=C[CH]c1ccc(F)cc1 + [CH2]C(C=C)[N+](=O)[O-] | 69.9 |
| C-C | [CH2]C(C=C)c1ccc(F)cc1 + C=C[CH][N+](=O)[O-] | 77.1 |
| C-C | C=CC(C[CH][N+](=O)[O-])c1ccc(F)cc1 + [CH]=C | 97.8 |
| C-C | C=C[CH]CC(C=C)[N+](=O)[O-] + Fc1cc[c]cc1 | 89.7 |
| C-F | C=CC(CC(C=C)[N+](=O)[O-])c1cc[c]cc1 + [F] | 126.6 |
| C-H | [CH]=CC(CC(C=C)[N+](=O)[O-])c1ccc(F)cc1 + [H] | 110.6 |
| C-H | C=[C]C(CC(C=C)[N+](=O)[O-])c1ccc(F)cc1 + [H] | 108.5 |
| C-H | C=C[C](CC(C=C)[N+](=O)[O-])c1ccc(F)cc1 + [H] | 80.0 |
| C-H | C=CC([CH]C(C=C)[N+](=O)[O-])c1ccc(F)cc1 + [H] | 100.7 |
| C-H | C=C[C](CC(C=C)c1ccc(F)cc1)[N+](=O)[O-] + [H] | 82.5 |
| C-H | C=[C]C(CC(C=C)c1ccc(F)cc1)[N+](=O)[O-] + [H] | 110.4 |
| C-H | [CH]=CC(CC(C=C)c1ccc(F)cc1)[N+](=O)[O-] + [H] | 111.8 |
| C-H | C=CC(CC(C=C)[N+](=O)[O-])c1[c]cc(F)cc1 + [H] | 112.4 |
| C-H | C=CC(CC(C=C)[N+](=O)[O-])c1c[c]c(F)cc1 + [H] | 115.3 |
| C-N | C=C[CH]CC(C=C)c1ccc(F)cc1 + O=[N+][O-] | 49.1 |

**C[Si](C)(C)c1ccsn1**

| bond | radicals formed | enthalpy of homolysis (kcal/mol) |
| --- | --- | --- |
| C-Si | [CH3] + C[Si](C)c1ccsn1 | 91.5 |
| C-Si | C[Si](C)C + [c]1ccsn1 | 102.5 |
| C-H | [CH2][Si](C)(C)c1ccsn1 + [H] | 101.1 |
| C-H | C[Si](C)(C)c1[c]csn1 + [H] | 115.6 |
| C-H | C[Si](C)(C)c1c[c]sn1 + [H] | 116.7 |

**CCCC(=O)C=CCF**

| bond | radicals formed | enthalpy of homolysis (kcal/mol) |
| --- | --- | --- |
| C-C | [CH3] + [CH2]CC(=O)C=CCF | 89.4 |
| C-C | [CH2]C + [CH2]C(=O)C=CCF | 83.0 |
| C-C | [CH2]CC + O=[C]C=CCF | 84.2 |
| C-C | CCC[C]=O + [CH]=CCF | 96.9 |
| C-C | [CH]=CC(=O)CCC + [CH2]F | 102.4 |
| C-F | [CH2]C=CC(=O)CCC + [F] | 94.5 |
| C-H | [CH2]CCC(=O)C=CCF + [H] | 101.4 |
| C-H | C[CH]CC(=O)C=CCF + [H] | 98.8 |
| C-H | CC[CH]C(=O)C=CCF + [H] | 91.2 |
| C-H | CCCC(=O)[C]=CCF + [H] | 110.5 |
| C-H | CCCC(=O)C=[C]CF + [H] | 110.1 |
| C-H | CCCC(=O)C=C[CH]F + [H] | 81.1 |